**Computed bond lengths and angles (isolated molecules, atoms numbered as in the SMILES, hydrogens last)**

CCc1cc([C@@H](C)COc2cn[nH]c2Br)ccc1/C=N/O

| bond | length (Å) |
| --- | --- |
| C1-C2 | 1.529 |
| C2-C3 | 1.507 |
| C3:C4 | 1.394 |
| C4:C5 | 1.392 |
| C5-C6 | 1.512 |
| C6-C7 | 1.525 |
| C6-C8 | 1.521 |
| C8-O9 | 1.421 |
| O9-C10 | 1.349 |
| C10:C11 | 1.410 |
| C11:N12 | 1.334 |
| N12:N13 | 1.337 |
| N13:C14 | 1.353 |
| C14-Br15 | 1.852 |
| C5:C16 | 1.396 |
| C16:C17 | 1.385 |
| C17:C18 | 1.399 |
| C18-C19 | 1.465 |
| C19=N20 | 1.278 |
| N20-O21 | 1.401 |
| C18:C3 | 1.404 |
| C14:C10 | 1.377 |

| angle | value (degrees) |
| --- | --- |
| C1-C2-C3 | 112.0 |
| C2-C3-C4 | 118.8 |
| C2-C3-C18 | 122.6 |
| C4-C3-C18 | 118.6 |
| C3-C4-C5 | 122.5 |
| C4-C5-C6 | 119.7 |
| C4-C5-C16 | 118.1 |
| C6-C5-C16 | 122.1 |
| C5-C6-C7 | 114.0 |
| C5-C6-C8 | 110.2 |
| C7-C6-C8 | 109.1 |
| C6-C8-O9 | 108.1 |
| C8-O9-C10 | 114.8 |
| O9-C10-C11 | 131.5 |

CC(=O)/C=N\Cc1ccncc1

| bond | length (Å) |
| --- | --- |
| C1-C2 | 1.504 |
| C2=O3 | 1.212 |
| C2-C4 | 1.508 |
| C4=N5 | 1.271 |
| N5-C6 | 1.452 |
| C6-C7 | 1.507 |
| C7:C8 | 1.393 |
| C8:C9 | 1.387 |
| C9:N10 | 1.337 |
| N10:C11 | 1.334 |
| C11:C12 | 1.392 |
| C12:C7 | 1.388 |

| angle | value (degrees) |
| --- | --- |
| C1-C2-O3 | 122.9 |
| C1-C2-C4 | 115.2 |
| O3-C2-C4 | 122.0 |
| C2-C4-N5 | 128.1 |
| C4-N5-C6 | 121.4 |
| N5-C6-C7 | 111.6 |
| C6-C7-C8 | 119.3 |
| C6-C7-C12 | 123.2 |
| C8-C7-C12 | 117.4 |
| C7-C8-C9 | 119.3 |
| C8-C9-N10 | 123.8 |
| C9-N10-C11 | 116.4 |
| N10-C11-C12 | 124.2 |
| C11-C12-C7 | 118.9 |

CCO[C@@]1(NN)CCC[C@H](N)C1

| bond | length (Å) |
| --- | --- |
| C1-C2 | 1.511 |
| C2-O3 | 1.417 |
| O3-C4 | 1.439 |
| C4-N5 | 1.449 |
| N5-N6 | 1.425 |
| C4-C7 | 1.525 |
| C7-C8 | 1.523 |
| C8-C9 | 1.525 |
| C9-C10 | 1.521 |
| C10-N11 | 1.464 |
| C10-C12 | 1.523 |
| C12-C4 | 1.522 |

| angle | value (degrees) |
| --- | --- |
| C1-C2-O3 | 107.5 |
| C2-O3-C4 | 116.5 |
| O3-C4-N5 | 112.4 |
| O3-C4-C7 | 111.9 |
| O3-C4-C12 | 104.2 |
| N5-C4-C7 | 107.8 |
| N5-C4-C12 | 110.3 |
| C7-C4-C12 | 110.1 |
| C4-N5-N6 | 115.1 |
| C4-C7-C8 | 111.5 |
| C7-C8-C9 | 110.5 |
| C8-C9-C10 | 111.1 |
| C9-C10-N11 | 109.3 |
| C9-C10-C12 | 110.3 |

CC(=O)C[C@@H](Nc1ccc([N+](=O)[O-])cc1)C(=O)O

| bond | length (Å) |
| --- | --- |
| C1-C2 | 1.498 |
| C2=O3 | 1.219 |
| C2-C4 | 1.509 |
| C4-C5 | 1.541 |
| C5-N6 | 1.435 |
| N6-C7 | 1.371 |
| C7:C8 | 1.403 |
| C8:C9 | 1.387 |
| C9:C10 | 1.384 |
| C10-N11 | 1.457 |
| N11=O12 | 1.224 |
| N11-O13 | 1.224 |
| C10:C14 | 1.392 |
| C14:C15 | 1.378 |
| C5-C16 | 1.531 |
| C16=O17 | 1.202 |
| C16-O18 | 1.326 |
| C15:C7 | 1.407 |

| angle | value (degrees) |
| --- | --- |
| C1-C2-O3 | 121.6 |
| C1-C2-C4 | 117.0 |
| O3-C2-C4 | 121.4 |
| C2-C4-C5 | 115.1 |
| C4-C5-N6 | 110.6 |
| C4-C5-C16 | 112.1 |
| N6-C5-C16 | 107.3 |
| C5-N6-C7 | 122.9 |
| N6-C7-C8 | 122.3 |
| N6-C7-C15 | 119.0 |
| C8-C7-C15 | 118.7 |
| C7-C8-C9 | 120.5 |
| C8-C9-C10 | 119.4 |
| C9-C10-N11 | 119.4 |

O=[N+]([O-])/C(CCc1ccccc1)=N/O

| bond | length (Å) |
| --- | --- |
| O1=N2 | 1.215 |
| N2-O3 | 1.226 |
| N2-C4 | 1.482 |
| C4-C5 | 1.488 |
| C5-C6 | 1.540 |
| C6-C7 | 1.504 |
| C7:C8 | 1.394 |
| C8:C9 | 1.391 |
| C9:C10 | 1.390 |
| C10:C11 | 1.392 |
| C11:C12 | 1.389 |
| C4=N13 | 1.271 |
| N13-O14 | 1.381 |
| C12:C7 | 1.395 |

| angle | value (degrees) |
| --- | --- |
| O1-N2-O3 | 125.6 |
| O1-N2-C4 | 119.2 |
| O3-N2-C4 | 115.1 |
| N2-C4-C5 | 117.0 |
| N2-C4-N13 | 112.7 |
| C5-C4-N13 | 130.3 |
| C4-C5-C6 | 111.8 |
| C5-C6-C7 | 111.9 |
| C6-C7-C8 | 120.6 |
| C6-C7-C12 | 120.6 |
| C8-C7-C12 | 118.7 |
| C7-C8-C9 | 120.7 |
| C8-C9-C10 | 120.0 |
| C9-C10-C11 | 119.7 |